## Dissociation curves, computed (isolated molecules, molecules kept rigid in the shapes that they have in contact, zero with the same shapes far apart, from a machine-learned potential, ±0.4 kJ/mol)

### C[S@@](=O)[P@@H]CF and OC=O, O···H

distance (Å),energy (kJ/mol)
1.27,-18
1.47,-54
1.67,-61
1.87,-57
2.07,-50
2.37,-38
2.67,-28
3.17,-17
3.67,-10
4.67,-5
5.67,-2
7.67,-1

### OCCO and [H][H], O···H

distance (Å),energy (kJ/mol)
2.13,-1
2.33,-4
2.53,-4
2.73,-4
2.93,-3
3.23,-2
3.53,-2
4.03,-1
4.53,-1
5.53,0
6.53,0
8.53,0

### C[NH3+] and Clc1ccccc1, H···Cl

distance (Å),energy (kJ/mol)
2.46,-43
2.66,-62
2.86,-67
3.06,-64
3.26,-58
3.56,-48
3.86,-38
4.36,-26
4.86,-19
5.86,-10
6.86,-5
8.86,-2

### NC(=O)CS and Fc1ccccc1, C···C

distance (Å),energy (kJ/mol)
2.95,-10
3.15,-21
3.35,-23
3.55,-22
3.75,-19
4.05,-15
4.35,-11
4.85,-7
5.35,-4
6.35,-2
7.35,-1
9.35,0

### CBr and c1ccc2[nH]ccc2c1, Br···N

distance (Å),energy (kJ/mol)
3.12,-13
3.32,-22
3.52,-25
3.72,-23
3.92,-21
4.22,-16
4.52,-13
5.02,-8
5.52,-5
6.52,-2
7.52,-1
9.52,-1

### COCN=C=S and CN, S···N

distance (Å),energy (kJ/mol)
3.28,-19
3.48,-25
3.68,-26
3.88,-25
4.08,-23
4.38,-20
4.68,-17
5.18,-12
5.68,-8
6.68,-3
7.68,-2
9.68,0